Conformers (calculated, isolated molecules, atoms numbered as in the SMILES, hydrogens last, machine-learned potential, ±0.1 kcal/mol)

CC(=O)O/C(=C/CCl)C1CC1:

{"conformer": "1", "shape": "C1-C2-O4-C5 173°; C2-O4-C5-C6 123°; C5-C6-C7-Cl8 -110°; O4-C5-C9-C10 -123°", "delta_e_kcal_per_mol": 0.00}
{"conformer": "2", "shape": "C1-C2-O4-C5 -178°; C2-O4-C5-C6 -92°; C5-C6-C7-Cl8 -109°; O4-C5-C9-C10 -142°", "delta_e_kcal_per_mol": 1.27}
{"conformer": "3", "shape": "C1-C2-O4-C5 -174°; C2-O4-C5-C6 -122°; C5-C6-C7-Cl8 -114°; O4-C5-C9-C10 47°", "delta_e_kcal_per_mol": 1.28}
{"conformer": "4", "shape": "C1-C2-O4-C5 180°; C2-O4-C5-C6 95°; C5-C6-C7-Cl8 -107°; O4-C5-C9-C10 43°", "delta_e_kcal_per_mol": 1.85}

CC(=O)O/C(=C\CCl)C1CC1:

{"conformer": "1", "shape": "C1-C2-O4-C5 -175°; C2-O4-C5-C6 -117°; C5-C6-C7-Cl8 -115°; O4-C5-C9-C10 146°", "delta_e_kcal_per_mol": 0.00}
{"conformer": "2", "shape": "C1-C2-O4-C5 -174°; C2-O4-C5-C6 -90°; C5-C6-C7-Cl8 -117°; O4-C5-C9-C10 -159°", "delta_e_kcal_per_mol": 0.06}

O=C=NCCCO:

{"conformer": "1", "shape": "C2-N3-C4-C5 -77°; N3-C4-C5-C6 59°; C4-C5-C6-O7 53°; C5-C6-O7-H14 -174°", "delta_e_kcal_per_mol": 0.00}
{"conformer": "2", "shape": "C2-N3-C4-C5 86°; N3-C4-C5-C6 -65°; C4-C5-C6-O7 -56°; C5-C6-O7-H14 -72°", "delta_e_kcal_per_mol": 1.01}
{"conformer": "3", "shape": "C2-N3-C4-C5 -165°; N3-C4-C5-C6 -58°; C4-C5-C6-O7 76°; C5-C6-O7-H14 -52°; hydrogen bond O7-H···N3 2.14 Å", "delta_e_kcal_per_mol": 1.13}
{"conformer": "4", "shape": "C2-N3-C4-C5 -173°; N3-C4-C5-C6 -178°; C4-C5-C6-O7 -61°; C5-C6-O7-H14 179°", "delta_e_kcal_per_mol": 1.44}
{"conformer": "5", "shape": "C2-N3-C4-C5 -179°; N3-C4-C5-C6 179°; C4-C5-C6-O7 -61°; C5-C6-O7-H14 -71°", "delta_e_kcal_per_mol": 1.77}

O=C(O)NC(=O)c1cccc(Br)c1:

{"conformer": "1", "shape": "O1-C2-O3-H14 -178°; O1-C2-N4-C5 179°; C2-N4-C5-O6 -2°; N4-C5-C7-C8 -23°; hydrogen bond O3-H···O6 1.69 Å", "delta_e_kcal_per_mol": 0.00}
{"conformer": "2", "shape": "O1-C2-O3-H14 178°; O1-C2-N4-C5 -179°; C2-N4-C5-O6 2°; N4-C5-C7-C8 -158°; hydrogen bond O3-H···O6 1.69 Å", "delta_e_kcal_per_mol": 0.03}
{"conformer": "3", "shape": "O1-C2-O3-H14 0°; O1-C2-N4-C5 173°; C2-N4-C5-O6 -6°; N4-C5-C7-C8 154°", "delta_e_kcal_per_mol": 6.27}
{"conformer": "4", "shape": "O1-C2-O3-H14 0°; O1-C2-N4-C5 173°; C2-N4-C5-O6 -6°; N4-C5-C7-C8 -26°", "delta_e_kcal_per_mol": 6.29}
{"conformer": "5", "shape": "O1-C2-O3-H14 0°; O1-C2-N4-C5 0°; C2-N4-C5-O6 1°; N4-C5-C7-C8 0°", "delta_e_kcal_per_mol": 7.17}

O=C(Cc1ccccc1)Nc1cccc(F)c1:

{"conformer": "1", "shape": "O1-C2-C3-C4 180°; C2-C3-C4-C5 -87°; O1-C2-N10-C11 0°; C2-N10-C11-C12 -179°", "delta_e_kcal_per_mol": 0.00}
{"conformer": "2", "shape": "O1-C2-C3-C4 -169°; C2-C3-C4-C5 -89°; O1-C2-N10-C11 -1°; C2-N10-C11-C12 -177°", "delta_e_kcal_per_mol": 0.07}
{"conformer": "3", "shape": "O1-C2-C3-C4 177°; C2-C3-C4-C5 -86°; O1-C2-N10-C11 0°; C2-N10-C11-C12 -1°", "delta_e_kcal_per_mol": 0.26}

ON[C@H](O)Cc1nc(Br)ns1:

{"conformer": "1", "shape": "H12-O1-N2-C3 -48°; O1-N2-C3-O4 54°; N2-C3-O4-H15 -167°; N2-C3-C5-C6 -177°; C3-C5-C6-N7 -39°; hydrogen bond O1-H···O4 2.15 Å; hydrogen bond O4-H···N7 1.99 Å", "delta_e_kcal_per_mol": 0.00}
{"conformer": "2", "shape": "H12-O1-N2-C3 -121°; O1-N2-C3-O4 -59°; N2-C3-O4-H15 59°; N2-C3-C5-C6 -66°; C3-C5-C6-N7 -58°", "delta_e_kcal_per_mol": 0.27}
{"conformer": "3", "shape": "H12-O1-N2-C3 107°; O1-N2-C3-O4 48°; N2-C3-O4-H15 -43°; N2-C3-C5-C6 69°; C3-C5-C6-N7 -93°; hydrogen bond O4-H···O1 2.16 Å", "delta_e_kcal_per_mol": 0.38}
{"conformer": "4", "shape": "H12-O1-N2-C3 -103°; O1-N2-C3-O4 -180°; N2-C3-O4-H15 -44°; N2-C3-C5-C6 46°; C3-C5-C6-N7 -85°; hydrogen bond O1-H···N7 2.17 Å", "delta_e_kcal_per_mol": 0.38}
{"conformer": "5", "shape": "H12-O1-N2-C3 -124°; O1-N2-C3-O4 -55°; N2-C3-O4-H15 55°; N2-C3-C5-C6 -58°; C3-C5-C6-N7 110°", "delta_e_kcal_per_mol": 0.90}